## Geometry (calculated, gas phase, Å, at the energy minimum)

40
C13H16F3NO6S
C 1.9083 0.4209 -0.2916
F -1.4292 -3.0725 3.4274
C -0.2680 1.6638 -1.0603
F 0.4350 -2.2183 4.0485
O -0.9783 -0.9598 2.8696
H -1.5735 1.7369 0.6675
C -3.6719 0.7126 -0.3605
H -0.6360 2.6633 -1.2842
H 1.1460 -2.6581 1.0498
S 2.1610 2.7997 -1.6075
C 1.1784 1.7700 -0.5393
H -0.2713 1.0846 -1.9818
O 3.5074 2.7557 -1.1297
O 1.4679 4.0377 -1.7725
H 1.5594 -1.2182 2.0349
C -0.8430 -1.9263 3.7934
O -1.2545 -3.0248 0.0580
C -1.2199 0.9806 -0.0378
H -4.5223 0.2672 -0.8563
H 2.5950 0.5343 0.5459
H -2.2431 -0.3422 -1.4802
H -2.6030 -2.0968 1.2424
C -0.3234 0.0218 0.7332
C 0.9224 -1.6156 1.2494
N 2.1369 1.9888 -3.0391
C 0.8572 -0.6564 0.0236
C 0.6056 -1.4365 -1.2534
H 1.5746 2.4648 -3.7295
H 0.1833 0.6345 1.4858
H 1.1796 2.3614 0.3809
H 1.3502 -2.8375 -2.2296
H 2.5057 0.1486 -1.1610
H -3.8730 1.4402 0.4158
H 3.0755 1.8023 -3.3613
C -0.5660 -1.2702 1.5318
C -2.4250 0.3826 -0.6975
O 1.5355 -2.4001 -1.3890
C -1.5658 -2.2185 0.8972
F -1.4023 -1.5069 4.9110
O -0.2153 -1.2136 -2.1038

Structure: C=C[C@@H]1C[C@H](S(N)(=O)=O)C[C@@]2(C(=O)O)C[C@@](C=O)(OC(F)(F)F)[C@H]12